Computed conformers (gas phase, atoms numbered as in the SMILES, hydrogens last, ±0.4 kJ/mol)

CN(CNO)[C@H]1CCCS1:

conformer: shape, energy above the lowest (kJ/mol)
- 1: C1-N2-C3-N4 -71°; N2-C3-N4-O5 -94°; C3-N4-O5-H17 110°; C1-N2-C6-C7 -73°, 0.0
- 2: C1-N2-C3-N4 63°; N2-C3-N4-O5 90°; C3-N4-O5-H17 -98°; C1-N2-C6-C7 176°, 0.0
- 3: C1-N2-C3-N4 -79°; N2-C3-N4-O5 -79°; C3-N4-O5-H17 103°; C1-N2-C6-C7 162°, 1.9
- 4: C1-N2-C3-N4 -71°; N2-C3-N4-O5 64°; C3-N4-O5-H17 127°; C1-N2-C6-C7 -61°, 4.7
- 5: C1-N2-C3-N4 -131°; N2-C3-N4-O5 163°; C3-N4-O5-H17 126°; C1-N2-C6-C7 171°, 7.3

CN(CNO)c1nnoc1S:

- 1: C1-N2-C3-N4 76°; N2-C3-N4-O5 76°; C3-N4-O5-H18 -120°; C1-N2-C6-N7 30°; O9-C10-S11-H19 176°, 0.0
- 2: C1-N2-C3-N4 -61°; N2-C3-N4-O5 -88°; C3-N4-O5-H18 107°; C1-N2-C6-N7 56°; O9-C10-S11-H19 -177°, 1.1
- 3: C1-N2-C3-N4 66°; N2-C3-N4-O5 -67°; C3-N4-O5-H18 -127°; C1-N2-C6-N7 -77°; O9-C10-S11-H19 -177°, 2.2
- 4: C1-N2-C3-N4 -119°; N2-C3-N4-O5 74°; C3-N4-O5-H18 -110°; C1-N2-C6-N7 -20°; O9-C10-S11-H19 -175°, 5.8
- 5: C1-N2-C3-N4 -118°; N2-C3-N4-O5 166°; C3-N4-O5-H18 124°; C1-N2-C6-N7 -12°; O9-C10-S11-H19 180°, 8.8

CN(CNc1ccccc1P(C)C)c1cccnn1:

- 1: C1-N2-C3-N4 -71°; N2-C3-N4-C5 -77°; C3-N4-C5-C6 -62°; C9-C10-P11-C12 47°; C1-N2-C14-C15 -178°, 0.0
- 2: C1-N2-C3-N4 -120°; N2-C3-N4-C5 175°; C3-N4-C5-C6 14°; C9-C10-P11-C12 102°; C1-N2-C14-C15 -176°, 7.0
- 3: C1-N2-C3-N4 -87°; N2-C3-N4-C5 -179°; C3-N4-C5-C6 10°; C9-C10-P11-C12 1°; C1-N2-C14-C15 168°, 7.0
- 4: C1-N2-C3-N4 -75°; N2-C3-N4-C5 172°; C3-N4-C5-C6 -9°; C9-C10-P11-C12 -103°; C1-N2-C14-C15 -23°, 7.3
- 5: C1-N2-C3-N4 -43°; N2-C3-N4-C5 -81°; C3-N4-C5-C6 10°; C9-C10-P11-C12 -3°; C1-N2-C14-C15 -174°, 11.5

CN(CNc1nnc(NO)nc1F)c1cc(CO)co1:

- 1: C1-N2-C3-N4 82°; N2-C3-N4-C5 -80°; C3-N4-C5-N6 -14°; N7-C8-N9-O10 -15°; C8-N9-O10-H28 8°; hydrogen bond O10-H···N7 1.94 Å, 0.0
- 2: C1-N2-C3-N4 -129°; N2-C3-N4-C5 65°; C3-N4-C5-N6 18°; N7-C8-N9-O10 -34°; C8-N9-O10-H28 93°, 5.2
- 3: C1-N2-C3-N4 -69°; N2-C3-N4-C5 172°; C3-N4-C5-N6 -14°; N7-C8-N9-O10 16°; C8-N9-O10-H28 -10°; hydrogen bond O10-H···N7 1.94 Å, 7.8
- 4: C1-N2-C3-N4 -134°; N2-C3-N4-C5 65°; C3-N4-C5-N6 17°; N7-C8-N9-O10 135°; C8-N9-O10-H28 108°, 7.9
- 5: C1-N2-C3-N4 70°; N2-C3-N4-C5 -170°; C3-N4-C5-N6 15°; N7-C8-N9-O10 16°; C8-N9-O10-H28 -10°; hydrogen bond O10-H···N7 1.94 Å, 8.0

CN(CO)/C(=N/c1c(O)nnnc1B(O)O)c1nnn(CCS)n1:

- 1: C1-N2-C3-O4 -77°; N2-C3-O4-H30 73°; C1-N2-C5-N6 1°; C5-N6-C7-C8 52°; C7-C8-O9-H31 178°; hydrogen bond O15-H···N12 2.25 Å; hydrogen bond O16-H···N6 1.97 Å, 0.0
- 2: C1-N2-C3-O4 -83°; N2-C3-O4-H30 -81°; C1-N2-C5-N6 153°; C5-N6-C7-C8 -52°; C7-C8-O9-H31 177°; hydrogen bond O15-H···N12 2.23 Å; hydrogen bond O16-H···N6 2.00 Å, 0.9
- 3: C1-N2-C3-O4 -78°; N2-C3-O4-H30 71°; C1-N2-C5-N6 0°; C5-N6-C7-C8 52°; C7-C8-O9-H31 177°; hydrogen bond O15-H···N12 2.24 Å; hydrogen bond O16-H···N6 1.97 Å, 4.4
- 4: C1-N2-C3-O4 49°; N2-C3-O4-H30 -164°; C1-N2-C5-N6 160°; C5-N6-C7-C8 -48°; C7-C8-O9-H31 169°; hydrogen bond O15-H···N6 1.95 Å; hydrogen bond O16-H···N12 2.24 Å, 5.2
- 5: C1-N2-C3-O4 -83°; N2-C3-O4-H30 -82°; C1-N2-C5-N6 153°; C5-N6-C7-C8 -53°; C7-C8-O9-H31 -177°; hydrogen bond O16-H···N6 1.90 Å, 13.6

CN(CO)/C(=N\c1c(O)nnnc1B(O)O)c1nnn(CCS)n1:

- 1: C1-N2-C3-O4 -74°; N2-C3-O4-H30 -71°; C1-N2-C5-N6 -21°; C5-N6-C7-C8 -59°; C7-C8-O9-H31 -177°; hydrogen bond O4-H···N18 2.10 Å; hydrogen bond O16-H···N12 2.19 Å, 0.0
- 2: C1-N2-C3-O4 62°; N2-C3-O4-H30 59°; C1-N2-C5-N6 -15°; C5-N6-C7-C8 118°; C7-C8-O9-H31 180°; hydrogen bond O4-H···O16 2.02 Å; hydrogen bond O15-H···N12 2.14 Å, 11.4
- 3: C1-N2-C3-O4 -74°; N2-C3-O4-H30 -77°; C1-N2-C5-N6 158°; C5-N6-C7-C8 -68°; C7-C8-O9-H31 -179°; hydrogen bond O16-H···N12 2.20 Å, 20.9
- 4: C1-N2-C3-O4 -49°; N2-C3-O4-H30 150°; C1-N2-C5-N6 -154°; C5-N6-C7-C8 -121°; C7-C8-O9-H31 180°, 51.3